## Electron affinities of radicals, calculated (gas phase, 298.15 K, from a machine-learned potential, ±0.6 kcal/mol)

radical                             anion                                electron affinity (kcal/mol)
[NH]Cc1cccc(NC(=O)CBr)c1            [NH-]Cc1cccc(NC(=O)CBr)c1            29.5
[NH]Cc1cccc(NC(=O)CC(F)(F)F)c1      [NH-]Cc1cccc(NC(=O)CC(F)(F)F)c1      30.0
[NH]Cc1cccc(NC(=O)CC(=O)O)c1        [NH-]Cc1cccc(NC(=O)CC(=O)O)c1        33.8
NC[CH]C(=O)Nc1cccc(F)c1             NC[CH-]C(=O)Nc1cccc(F)c1             47.8
NC[CH]C(=O)Nc1cccc(CO)c1            NC[CH-]C(=O)Nc1cccc(CO)c1            49.0
NC[CH]C(=O)Nc1cccc([N+](=O)[O-])c1  NC[CH-]C(=O)Nc1cccc([N+](=O)[O-])c1  51.2
NCc1cccc(NC(=O)[CH]Br)c1            NCc1cccc(NC(=O)[CH-]Br)c1            51.5
NCCC(=O)Nc1cccc(C[O])c1             NCCC(=O)Nc1cccc(C[O-])c1             52.5
NCc1cccc(NC(=O)[CH]C(F)(F)F)c1      NCc1cccc(NC(=O)[CH-]C(F)(F)F)c1      66.6
NCCC(=O)[N]c1cccc(CO)c1             NCCC(=O)[N-]c1cccc(CO)c1             68.0
NCCC(=O)[N]c1cccc(F)c1              NCCC(=O)[N-]c1cccc(F)c1              69.5
NCc1cccc([N]C(=O)CBr)c1             NCc1cccc([N-]C(=O)CBr)c1             71.9
NCc1cccc([N]C(=O)CC(F)(F)F)c1       NCc1cccc([N-]C(=O)CC(F)(F)F)c1       72.2
NCc1cccc(NC(=O)[CH]C(=O)O)c1        NCc1cccc(NC(=O)[CH-]C(=O)O)c1        73.3
NCCC(=O)[N]c1cccc([N+](=O)[O-])c1   NCCC(=O)[N-]c1cccc([N+](=O)[O-])c1   76.1
NCc1cccc([N]C(=O)CC(=O)O)c1         NCc1cccc([N-]C(=O)CC(=O)O)c1         82.8
NCc1cccc(NC(=O)CC([O])=O)c1         NCc1cccc(NC(=O)CC(=O)[O-])c1         101.7